**Reaction enthalpies from bond strengths, computed (isolated molecules, 298.15 K, bond dissociation enthalpies in kJ/mol, ±2 kJ/mol)**

NCC1CCCC(Cc2ccccc2)N1 + C → CCN + c1ccc(CC2CCCCN2)cc1; broken C-C in NCC1CCCC(Cc2ccccc2)N1 319, C-H in C 438; formed C-C in CCN 345, C-H in c1ccc(CC2CCCCN2)cc1 378; ΔH 757 - 723 = 34 kJ/mol

NCC1CCCC(Cl)N1 + [H][H] → CC1CCCC(Cl)N1 + N; broken C-N in NCC1CCCC(Cl)N1 386, H-H in [H][H] 435; formed C-H in CC1CCCC(Cl)N1 446, N-H in N 449; ΔH 821 - 895 = -74 kJ/mol